## Tautomeric equilibria (calculated, isolated molecules, 298.15 K, ±0.2 to 0.6 kcal/mol)

{"tautomer_a": "OC(CS)=NCC(F)(F)F", "tautomer_b": "O=C(CS)NCC(F)(F)F", "delta_h_a_to_b_kcal_per_mol": -13.1, "delta_g_a_to_b_kcal_per_mol": -13.4}
{"tautomer_a": "OC(C=S)NCC(F)(F)F", "tautomer_b": "O=C(CS)NCC(F)(F)F", "delta_h_a_to_b_kcal_per_mol": -29.4, "delta_g_a_to_b_kcal_per_mol": -29.7}
{"tautomer_a": "OC(=CS)NCC(F)(F)F", "tautomer_b": "O=C(CS)NCC(F)(F)F", "delta_h_a_to_b_kcal_per_mol": -20.0, "delta_g_a_to_b_kcal_per_mol": -20.3}
{"tautomer_a": "S=CCCl", "tautomer_b": "SC=CCl", "delta_h_a_to_b_kcal_per_mol": -3.6, "delta_g_a_to_b_kcal_per_mol": -3.3}
{"tautomer_a": "C=C(O)Oc1ccc(N(C)C)[nH]1", "tautomer_b": "CC(=O)Oc1ccc(N(C)C)[nH]1", "delta_h_a_to_b_kcal_per_mol": -26.9, "delta_g_a_to_b_kcal_per_mol": -27.5}
{"tautomer_a": "CC(=O)NN1CCC(CN)C=C1O", "tautomer_b": "CC(=O)NN1CCC(CN)CC1=O", "delta_h_a_to_b_kcal_per_mol": -22.9, "delta_g_a_to_b_kcal_per_mol": -23.5}
{"tautomer_a": "CC(O)=NN1CCC(CN)C=C1O", "tautomer_b": "CC(=O)NN1CCC(CN)CC1=O", "delta_h_a_to_b_kcal_per_mol": -27.6, "delta_g_a_to_b_kcal_per_mol": -28.7}
{"tautomer_a": "C=C(O)NN1CCC(CN)C=C1O", "tautomer_b": "CC(=O)NN1CCC(CN)CC1=O", "delta_h_a_to_b_kcal_per_mol": -42.5, "delta_g_a_to_b_kcal_per_mol": -44.0}
{"tautomer_a": "CC(O)=NN1CCC(CN)CC1=O", "tautomer_b": "CC(=O)NN1CCC(CN)CC1=O", "delta_h_a_to_b_kcal_per_mol": -5.0, "delta_g_a_to_b_kcal_per_mol": -6.3}
{"tautomer_a": "C=C(O)Oc1ncccc1C(C)(C)C", "tautomer_b": "CC(=O)Oc1ncccc1C(C)(C)C", "delta_h_a_to_b_kcal_per_mol": -20.1, "delta_g_a_to_b_kcal_per_mol": -21.2}
{"tautomer_a": "CN(C)C1C=C(O)N(N)C1", "tautomer_b": "CN(C)C1CC(=O)N(N)C1", "delta_h_a_to_b_kcal_per_mol": -23.7, "delta_g_a_to_b_kcal_per_mol": -24.6}